Computed geometry (gas phase, Å, at the energy minimum)

[SiH3]CC(=S)OCc1ccco1, C7H10O2SSi

Rotational constants (GHz): 1.189, 0.553, 0.477

21
C7H10O2SSi
H -1.6214 -2.9097 -2.2161
S 0.6751 2.5311 0.2779
C -1.8355 -0.6979 -2.4394
H -1.6930 1.1212 2.6496
C 1.0386 0.8275 2.4184
H 2.3130 -0.6911 -1.4026
C -1.2752 -1.8957 -2.1415
H 1.1596 1.7473 2.9854
O -0.0165 -1.7330 -1.6621
Si -0.6543 0.0924 2.8261
O 1.5627 0.0323 0.3131
C 1.5470 0.0298 -1.1325
H -0.6408 -0.3669 4.2281
H -0.9302 1.3574 -2.1989
H 1.8033 1.0214 -1.4947
C 0.2297 -0.3898 -1.6523
H 1.8061 0.1070 2.7035
C -0.8513 0.2882 -2.1164
H -2.8212 -0.5369 -2.8370
H -0.9193 -1.0484 1.9308
C 1.1236 1.1137 0.9606

[SiH3]COC(=S)C[C@@H]1CO1, C5H10O2SSi

Rotational constants (GHz): 1.515, 0.643, 0.483

19
C5H10O2SSi
C 0.5055 0.7977 -1.6252
H 0.8029 1.6749 -2.1951
H -0.0682 -1.9201 -1.6270
O 0.4159 0.3483 0.6591
H 1.3520 0.1201 -1.5257
C -0.6117 0.0844 -2.3463
H -1.7473 -1.8068 -2.3692
H -1.4864 0.6888 -2.5570
O -0.2104 -0.7692 -3.4119
H 0.2720 -0.6216 4.4504
C 0.0315 1.2301 -0.2663
H 0.3352 1.5498 2.3463
H -1.0970 0.5862 2.0563
Si 0.7235 -0.8224 3.0611
S -0.8825 2.5501 0.0053
C -0.7706 -1.3624 -2.2336
C -0.0062 0.5657 2.0194
H 0.2479 -2.1245 2.5618
H 2.1941 -0.7694 2.9975

C#CC[C@@H](C)CC(=O)OC, C8H12O2

Rotational constants (GHz): 2.050, 0.778, 0.680

22
C8H12O2
H -1.6116 2.6663 1.4291
C 0.3915 0.6074 -0.4857
H -0.4618 3.1231 0.1714
H 1.2167 0.4454 0.2088
H 2.3873 -2.5400 -2.7559
C 1.3583 -2.2601 -2.5634
C -0.2656 -0.3067 2.2983
C -1.2897 -0.0660 1.2815
H 0.7021 1.4152 -1.1527
H -1.6908 1.0555 -0.4724
C 0.5971 -0.4925 3.1202
H 0.1066 2.3337 1.6454
H 0.8275 -3.0652 -2.0626
C -0.7012 2.3618 0.9135
O -0.8161 -1.1146 -1.6741
H 1.3454 -0.6680 3.8522
H -1.5112 -1.0000 0.7651
C 0.2327 -0.6217 -1.3404
H -2.2093 0.2524 1.7753
C -0.8789 1.0010 0.2546
O 1.4260 -1.1073 -1.7174
H 0.8451 -2.0196 -3.4909

C#CC[C@@H](C)CC=C, C8H12

Rotational constants (GHz): 2.384, 1.621, 1.150

20
C8H12
H -1.2488 -1.0553 0.8585
H 0.3933 2.8573 0.1662
H 0.1473 1.3162 -1.7178
H 2.7380 -1.8418 1.9639
C -0.8324 -0.5702 -1.7561
C 0.0506 0.4318 -1.0823
H -1.0197 0.0561 2.2005
H 1.3951 1.6668 1.0013
C -0.4837 0.8833 0.2804
C 1.7933 -1.4015 1.7632
H 0.5049 -2.1958 -1.7734
C 0.7133 -0.9099 1.5475
H 1.0518 0.0146 -0.9531
C -0.4796 -1.8257 -2.0287
H -1.5037 1.2541 0.1403
H -1.8316 -0.2345 -2.0180
H -1.1613 -2.5113 -2.5111
C 0.3708 2.0075 0.8478
C -0.5820 -0.2930 1.2636
H -0.0156 2.3516 1.8073

C#CC[C@@H](C)CCc1ccccc1, C13H16

Rotational constants (GHz): 1.615, 0.423, 0.398

29
C13H16
C 0.3898 -0.9975 -1.0323
C 0.2354 0.0350 -2.1608
C -0.3068 0.8173 1.3493
C -0.5845 -0.0295 2.4251
C 0.8012 -2.3524 -1.5923
C 2.5641 0.6542 -3.3064
H 0.0772 -2.7140 -2.3229
H 1.7723 -2.2842 -2.0841
C -1.8383 -0.0386 3.0223
C 1.3802 -0.5451 0.0373
H -2.0315 -0.6984 3.8567
H 0.8762 -3.0921 -0.7956
H -3.3507 2.3134 1.1161
H 1.4261 -1.3194 0.8071
C 1.0496 0.7975 0.6950
H -0.4474 -0.3607 -2.9146
H 1.1095 1.5977 -0.0444
H -3.8187 0.7968 3.0165
H 1.8149 1.0125 1.4437
C -2.5791 1.6529 1.4864
C -1.3198 1.6578 0.8924
H -0.2232 0.9456 -1.7730
H 2.3766 -0.4842 -0.4072
C 1.5033 0.3807 -2.8026
H 0.1917 -0.6845 2.8006
H 3.4914 0.9004 -3.7606
H -1.1202 2.3289 0.0662
H -0.5964 -1.0930 -0.5697
C -2.8428 0.8027 2.5523

C#CC[C@@H](C)CCl, C6H9Cl

Rotational constants (GHz): 2.810, 1.446, 1.131

16
C6H9Cl
C 0.5376 -0.5530 1.4484
H 1.6293 0.9430 0.3616
Cl 1.5431 0.2938 -2.4326
H 1.4145 -1.1584 1.6751
C -0.4350 1.2051 -0.0869
H 0.2113 -1.2213 -1.2354
H -3.5446 -0.7407 -0.7585
H -0.3146 -1.2185 1.3112
C -2.6590 -0.1888 -0.5642
C -1.6642 0.4567 -0.3467
H -0.2154 1.8362 -0.9481
C 0.7657 0.2941 0.2017
H 0.3321 0.0816 2.3097
C 1.0775 -0.6209 -0.9674
H -0.5925 1.8648 0.7674
H 1.9140 -1.2737 -0.7354